Tautomers (calculated, gas phase, 298.15 K, from a machine-learned potential, ±1.5 kJ/mol)

tautomer A: tautomer B | ΔH (A to B) (kJ/mol) | ΔG (A to B) (kJ/mol)
- CC(=O)OC=CCN: C=C(O)OC=CCN | 108.5 | 111.3
- O=C(CC(F)F)OO: OOC(O)=CC(F)F | 108.7 | 107.5
- Sc1ccccc1 (thiophenol): S=C1C=CC=CC1 | 104.7 | 104.8
- CC(=O)C(=O)CB(O)O: CC(=O)C(O)=CB(O)O | 2.0 | 3.9
- CC(=O)C(=O)CB(O)O: C=C(O)C(O)=CB(O)O | 58.6 | 61.7
- CC(=O)C(=O)CB(O)O: C=C(O)C(=O)CB(O)O | 18.7 | 22.0
- C#CCC(=O)OCBr: C#CC=C(O)OCBr | 67.3 | 68.6
- CC(=O)OC1=CCC1: C=C(O)OC1=CCC1 | 111.1 | 111.9
- O=[N+]([O-])C=CCBr: [O-][N+](O)=C=CCBr | 159.3 | 156.4
- CNC(=O)C(C)N: CNC(O)=C(C)N | 105.0 | 106.6
- CNC(=O)C(C)N: C=C(N)C(O)NC | 107.8 | 112.0
- CNC(=O)C(C)N: CNC(O)C(C)=N | 84.9 | 87.1
- CNC(=O)C(C)N: CN=C(O)C(C)N | 55.7 | 57.3
- Cc1cccnc1C: C=C1NC=CC=C1C | 88.3 | 90.3
- C=CCC=CC(=O)CO: C=CC=CCC(=O)CO | -8.5 | -8.0
- C=CCC=CC(=O)CO: C=CCC=CC(O)C=O | 27.2 | 27.0
- C=CCC=CC(=O)CO: CC=CC=CC(O)=CO | 2.2 | 2.8
- C=CCC=CC(=O)CO: CCCC=CC(=O)C=O | -28.3 | -29.6
- N#CCNCC(=O)O: N#CCNC=C(O)O | 89.5 | 89.7
- ON=Cc1csnn1: O=NCc1csnn1 | 78.0 | 74.0